## Bond dissociation enthalpies (computed, isolated molecules, 298.15 K, some bonds left out, ±0.018 eV)

### O=C(CF)OO

{"bond": "O-O", "radicals_formed": "[O]C(=O)CF + hydroxyl radical, [OH]", "bond_dissociation_enthalpy_ev": 1.994}
{"bond": "C-O", "radicals_formed": "O=[C]CF + [O]O", "bond_dissociation_enthalpy_ev": 3.474}
{"bond": "C-H", "radicals_formed": "O=C([CH]F)OO + hydrogen atom, [H]", "bond_dissociation_enthalpy_ev": 4.065}
{"bond": "O-H", "radicals_formed": "[O]OC(=O)CF + hydrogen atom, [H]", "bond_dissociation_enthalpy_ev": 4.169}
{"bond": "C-F", "radicals_formed": "[CH2]C(=O)OO + fluorine atom, [F]", "bond_dissociation_enthalpy_ev": 4.446}

### O=C(CO)OO

{"bond": "O-O", "radicals_formed": "[O]C(=O)CO + hydroxyl radical, [OH]", "bond_dissociation_enthalpy_ev": 2.035}
{"bond": "C-O", "radicals_formed": "O=[C]CO + [O]O", "bond_dissociation_enthalpy_ev": 3.549}
{"bond": "C-H", "radicals_formed": "O=C([CH]O)OO + hydrogen atom, [H]", "bond_dissociation_enthalpy_ev": 3.659}
{"bond": "C-O", "radicals_formed": "[CH2]C(=O)OO + hydroxyl radical, [OH]", "bond_dissociation_enthalpy_ev": 3.851}
{"bond": "O-H", "radicals_formed": "[O]OC(=O)CO + hydrogen atom, [H]", "bond_dissociation_enthalpy_ev": 4.179}
{"bond": "O-H", "radicals_formed": "[O]CC(=O)OO + hydrogen atom, [H]", "bond_dissociation_enthalpy_ev": 4.726}